**Geometry of C=C/C=C(/C#CC)C(=O)P(C)C, C10H13OP (calculated, gas phase, Å, at the energy minimum)**

Rotational constants (GHz): 0.795, 0.641, 0.398

25
C=C/C=C(/C#CC)C(=O)P(C)C C10H13OP
C -0.29 3.69 2.17
H 4.37 -1.76 -0.53
O -1.13 1.52 -1.35
H -2.00 -1.42 0.62
H -2.44 -0.20 -3.08
C 2.45 -1.12 0.06
H -3.16 -0.35 -1.48
C 3.48 -2.15 -0.03
H -2.96 -1.79 -2.52
H 0.56 3.67 2.85
H -1.25 2.80 0.52
H 3.76 -2.50 0.96
C -0.42 2.76 1.21
P -0.84 -1.16 -1.54
C -0.52 0.56 -0.91
H 1.38 1.71 1.76
C -2.52 -0.84 -2.21
C -1.26 -1.98 0.05
H 3.11 -3.00 -0.60
H -1.67 -2.96 -0.18
H -0.36 -2.11 0.64
C 0.56 0.72 0.12
C 1.59 -0.27 0.12
C 0.56 1.71 1.04
H -1.02 4.47 2.30